# Calculated reaction enthalpies from bond strengths (gas phase, 298.15 K, bond dissociation enthalpies in kJ/mol, machine-learned potential, ±2 kJ/mol)

CC#CC1CCC(S)CC1 + F (hydrogen fluoride) -> FC1CCC(S)CC1 + C#CC (propyne); broken C-C in CC#CC1CCC(S)CC1 517.4, F-H in F (hydrogen fluoride) 570.3; formed C-F in FC1CCC(S)CC1 482.5, C-H in C#CC (propyne) 558.1; ΔH 1087.7 - 1040.6 = 47.1 kJ/mol

CC#CC1CCCCC1 (propynylcyclohexane) + N (ammonia) -> CC#CC1CCCCC1N + [H][H] (hydrogen); broken C-H in CC#CC1CCCCC1 (propynylcyclohexane) 417.1, N-H in N (ammonia) 448.6; formed C-N in CC#CC1CCCCC1N 368.3, H-H in [H][H] (hydrogen) 435.4; ΔH 865.7 - 803.7 = 62.0 kJ/mol